**Isomers of C4H9NO2 (calculated, gas phase, 298.15 K, ±0.3 kcal/mol)**

isomer: ΔH relative to the lowest isomer listed (kcal/mol)
COC(=N)CCO: 0.0
NCO/C=C/CO: 15.0
CO/C=C(\O)CN: 16.4
CC(C)C[N+](=O)[O-]: 44.7